# Electron affinities of radicals (computed, isolated molecules, 298.15 K, ±0.5 kcal/mol)

radical: anion, electron affinity (kcal/mol)
COCC(C[O])(OC)OC: COCC(C[O-])(OC)OC, 48.5